Computed reaction thermochemistry (gas phase, 298.15 K, from a machine-learned potential, ±3 kJ/mol)

reaction: type, reaction enthalpy (kJ/mol)
- COCCc1ccccc1 + C (methane) → CCc1ccccc1 (ethylbenzene) + COC (dimethyl ether): exchange of groups with methane, 24.4
- COc1ccc(C(C(N)=O)c2ccccc2)cc1 + ClCl (chlorine) → COc1ccc(C(C(N)=O)c2ccccc2Cl)cc1 + Cl (hydrogen chloride): chlorination of the aromatic ring, -125.6
- CP(C)C(Cl)c1ccccc1 + ClCl (chlorine) → CP(C)C(Cl)c1cccc(Cl)c1 + Cl (hydrogen chloride): chlorination of the aromatic ring, -122.6
- CS(=O)(=O)C(CC(=O)O)c1ccccc1 + C (methane) → CCC(=O)O (propionic acid) + CS(=O)(=O)Cc1ccccc1: exchange of groups with methane, 15.6